## Reaction thermochemistry, calculated (gas phase, 298.15 K, ±4 kJ/mol)

reaction: type | ΔH (kJ/mol) | ΔG (kJ/mol)
NC(Cc1ccccc1)Cc1ccccc1 + methane (C) = CC(N)Cc1ccccc1 + toluene (Cc1ccccc1): exchange of groups with methane | 16 | 2
NC(Cc1ccccc1)Cc1ccccc1 + nitric acid (O[N+](=O)[O-]) = NC(Cc1ccccc1)Cc1cccc([N+](=O)[O-])c1 + water (O): nitration of the aromatic ring with nitric acid | -126 | -116
NC(Cc1ccccc1)Cc1ccccc1 + chlorine (ClCl) = NC(Cc1ccccc1)Cc1ccc(Cl)cc1 + hydrogen chloride (Cl): chlorination of the aromatic ring | -123 | -120
NC(Cc1ccccc1)Cc1ccccc1 + chlorine (ClCl) = NC(Cc1ccccc1)C(Cl)c1ccccc1 + hydrogen chloride (Cl): chlorination of a saturated carbon | -122 | -116
NC(Cc1ccccc1)Cc1ccccc1 + methane (C) = ethylbenzene (CCc1ccccc1) + NCCc1ccccc1: exchange of groups with methane | 32 | 19
NC(Cc1ccccc1)Cc1ccccc1 + nitric acid (O[N+](=O)[O-]) = NC(Cc1ccccc1)Cc1ccccc1[N+](=O)[O-] + water (O): nitration of the aromatic ring with nitric acid | -119 | -111
NC(Cc1ccccc1)Cc1ccccc1 + chlorine (ClCl) = NC(Cl)(Cc1ccccc1)Cc1ccccc1 + hydrogen chloride (Cl): chlorination of a saturated carbon | -151 | -145
NC(Cc1ccccc1)Cc1ccccc1 + chlorine (ClCl) = NC(Cc1ccccc1)Cc1ccccc1Cl + hydrogen chloride (Cl): chlorination of the aromatic ring | -123 | -119
CC(=O)OC=CN(C)CCc1ccccc1 + nitric acid (O[N+](=O)[O-]) = CC(=O)OC=CN(C)CCc1cccc([N+](=O)[O-])c1 + water (O): nitration of the aromatic ring with nitric acid | -134 | -121
CC(=O)OC=CN(C)CCc1ccccc1 + nitric acid (O[N+](=O)[O-]) = CC(=O)OC=CN(C)CCc1ccccc1[N+](=O)[O-] + water (O): nitration of the aromatic ring with nitric acid | -121 | -112
CC(=O)OC=CN(C)CCc1ccccc1 + hydrogen ([H][H]) = CC(=O)OCCN(C)CCc1ccccc1: hydrogenation of the C=C bond | -108 | -69
CC(=O)OC=CN(C)CCc1ccccc1 + water (O) = CC(=O)OCC(O)N(C)CCc1ccccc1: addition of water to the C=C bond | -48 | 1
CC(=O)OC=CN(C)CCc1ccccc1 + bromine (BrBr) = CC(=O)OC(Br)C(Br)N(C)CCc1ccccc1: addition of bromine to the C=C bond | -129 | -77
CC(=O)OC=CN(C)CCc1ccccc1 + water (O) = acetic acid (CC(=O)O) + CN(C=CO)CCc1ccccc1: hydrolysis of the C(=O)-O bond | 13 | 7
CC(=O)OC=CN(C)CCc1ccccc1 + hydrogen bromide (Br) = CC(=O)OCC(Br)N(C)CCc1ccccc1: addition of hydrogen bromide to the C=C bond | -85 | -39
CC(=O)OC=CN(C)CCc1ccccc1 + chlorine (ClCl) = CN(C=COC(=O)CCl)CCc1ccccc1 + hydrogen chloride (Cl): chlorination of a saturated carbon | -95 | -90
CCC1CCCCN1 + chlorine (ClCl) = ClCCC1CCCCN1 + hydrogen chloride (Cl): chlorination of a saturated carbon | -120 | -117
CCC1CCCCN1 + chlorine (ClCl) = CCC1CC(Cl)CCN1 + hydrogen chloride (Cl): chlorination of a saturated carbon | -135 | -133
CCC1CCCCN1 + methane (C) = ethane (CC) + CC1CCCCN1: exchange of groups with methane | 9 | 6